Conformers of COC[C@@H]1C(=O)NC(=O)[C@@H]1c1ccc(Cl)cc1, computed (gas phase, atoms numbered as in the SMILES, hydrogens last, ±0.1 kcal/mol)

conformer  shape                                                      relative energy (kcal/mol)
1          C1-O2-C3-C4 173°; O2-C3-C4-C5 56°; C8-C10-C11-C12 155°     0.00
2          C1-O2-C3-C4 -171°; O2-C3-C4-C5 -171°; C8-C10-C11-C12 -37°  1.03